Relaxed molecules: computed positions (Å); atoms in no particular order

23
C5H12O5S
O -0.911 1.956 1.378
H -1.220 0.555 -2.884
O 1.129 -0.377 0.014
H -2.126 -0.092 -0.402
H -0.185 1.888 -0.316
C -0.001 0.014 -0.737
H 2.637 -0.850 -1.347
H 0.808 -0.551 -2.633
H 0.794 -0.065 2.332
C -0.095 -0.754 -2.053
C -0.197 -0.117 2.769
H -1.211 -1.376 0.405
O -1.253 -0.399 -2.772
H -0.149 -1.823 -1.852
O 0.037 1.360 -1.100
C 2.392 -0.108 -0.588
H 2.409 0.888 -1.024
S -1.348 0.607 1.651
O -2.666 0.389 2.167
H -0.267 0.479 3.677
C -1.208 -0.319 0.139
H 3.126 -0.167 0.210
H -0.495 -1.142 2.963

Bonds of each atom but hydrogen, with their lengths:
O1: S18 1.444
O3: C6 1.412, C16 1.425
C6: O3 1.412, C10 1.527, O15 1.395, C21 1.528
C10: C6 1.527, H8 1.092, O13 1.409, H14 1.089
C11: H9 1.084, S18 1.760, H20 1.088, H23 1.085
O13: H2 0.961, C10 1.409
O15: H5 0.971, C6 1.395
C16: O3 1.425, H7 1.089, H17 1.087, H22 1.086
S18: O1 1.444, C11 1.760, O19 1.432, C21 1.779
O19: S18 1.432
C21: H4 1.089, C6 1.528, H12 1.090, S18 1.779

Double bonds: O1=S18, S18=O19

SMILES: CO[C@@](O)(CO)CS(C)(=O)=O

Atoms in the order of the SMILES: C16, O3, C6, O15, C10, O13, C21, S18, C11, O19, O1

---

15
C3H8O3S
H -0.306 0.495 1.935
H -0.622 -0.875 -1.847
H 2.694 -0.288 1.301
O 1.761 -0.519 1.316
H -0.810 0.842 -1.502
O -0.712 0.673 1.081
H 1.617 -0.928 -0.706
H -0.503 -1.336 0.606
O 1.613 1.044 -0.389
H 1.078 1.668 0.115
C 1.236 -0.227 0.039
S -2.775 -0.467 -0.999
C -0.996 -0.158 -1.117
C -0.274 -0.350 0.196
H -3.000 0.425 -0.030

Bonds of each atom but hydrogen, with their lengths:
O4: H3 0.961, C11 1.411
O6: H1 0.962, C14 1.422
O9: H10 0.964, C11 1.393
C11: O4 1.411, H7 1.092, O9 1.393, C14 1.523
S12: C13 1.809, H15 1.336
C13: H2 1.089, H5 1.088, S12 1.809, C14 1.511
C14: O6 1.422, H8 1.092, C11 1.523, C13 1.511

SMILES: OC(O)[C@@H](O)CS

Atoms in the order of the SMILES: O4, C11, O9, C14, O6, C13, S12